## Effects of one substituent, computed (gas phase)

### Length of the C-C bond

| substituent | molecule | length of the C-C bond (Å) |
| --- | --- | --- |
| trifluoromethyl | COC(=N)CC(F)(F)F | 1.509 |
| trimethylsilyl | COC(=N)C[Si](C)(C)C | 1.493 |
| 2-oxopropyl | COC(=N)CCC(C)=O | 1.504 |
| vinyl | C=CCC(=N)OC | 1.510 |
| methoxymethyl | COCCC(=N)OC | 1.506 |
| phenyl | COC(=N)Cc1ccccc1 | 1.511 |
| phenoxy | COC(=N)COc1ccccc1 | 1.505 |
| 4-pyridyl | COC(=N)Cc1ccncc1 | 1.512 |
| 4-cyanophenyl | COC(=N)Cc1ccc(C#N)cc1 | 1.512 |
| ethyl | CCCC(=N)OC | 1.502 |
| 4-(trifluoromethyl)phenyl | COC(=N)Cc1ccc(C(F)(F)F)cc1 | 1.512 |
| dimethylamino | COC(=N)CN(C)C | 1.510 |

### Length of the C=N bond

| substituent | molecule | length of the C=N bond (Å) |
| --- | --- | --- |
| carboxy | N#CCCC(=N)OCC(=O)O | 1.265 |
| tert-butyl | CC(C)(C)COC(=N)CCC#N | 1.269 |
| 2-hydroxyethyl | N#CCCC(=N)OCCCO | 1.268 |
| dihydroxyboryl | N#CCCC(=N)OCB(O)O | 1.268 |
| ethynyl | C#CCOC(=N)CCC#N | 1.266 |
| acetamido | CC(=O)NCOC(=N)CCC#N | 1.270 |
| H | COC(=N)CCC#N | 1.269 |
| methoxycarbonyl | COC(=O)COC(=N)CCC#N | 1.265 |

### Length of the C=O bond

| substituent | molecule | length of the C=O bond (Å) |
| --- | --- | --- |
| phenyl | O=C(CO[N+](=O)[O-])NCc1ccccc1 | 1.216 |
| H | CNC(=O)CO[N+](=O)[O-] | 1.216 |
| carboxy | O=C(O)CNC(=O)CO[N+](=O)[O-] | 1.213 |
| bromo | O=C(CO[N+](=O)[O-])NCBr | 1.211 |
| methoxycarbonyl | COC(=O)CNC(=O)CO[N+](=O)[O-] | 1.218 |
| ethyl | CCCNC(=O)CO[N+](=O)[O-] | 1.216 |
| amino | NCNC(=O)CO[N+](=O)[O-] | 1.218 |
| aminomethyl | NCCNC(=O)CO[N+](=O)[O-] | 1.218 |